# Conformers (computed, gas phase, atoms numbered as in the SMILES, hydrogens last, machine-learned potential, ±0.004 eV)

## CS(=O)(=O)C(=O)[C@H]1CO1

conformer: shape | energy above the lowest (eV)
1: C1-S2-C5-O6 -1°; S2-C5-C7-C8 136° | 0.000
2: C1-S2-C5-O6 116°; S2-C5-C7-C8 -47° | 0.060

## CSC(=O)[C@H]1CO1

1: C1-S2-C3-O4 -4°; S2-C3-C5-C6 -58° | 0.000
2: C1-S2-C3-O4 2°; S2-C3-C5-C6 150° | 0.066

## C[Si](C)(C)C(=O)[C@H]1CO1

1: C1-Si2-C5-O6 -132°; Si2-C5-C7-C8 -59° | 0.000
2: C1-Si2-C5-O6 -60°; Si2-C5-C7-C8 133° | 0.152